Conformers (calculated, gas phase, atoms numbered as in the SMILES, hydrogens last, ±0.004 eV)

**COC(F)(F)[C@]1(CC2CCC2)CCSC1**

conformer,shape,relative energy (eV)
1,C1-O2-C3-F4 59°; O2-C3-C6-C7 -51°; C3-C6-C7-C8 -61°; C6-C7-C8-C9 -73°,0.000
2,C1-O2-C3-F4 55°; O2-C3-C6-C7 -52°; C3-C6-C7-C8 -60°; C6-C7-C8-C9 89°,0.008
3,C1-O2-C3-F4 56°; O2-C3-C6-C7 167°; C3-C6-C7-C8 53°; C6-C7-C8-C9 175°,0.017
4,C1-O2-C3-F4 58°; O2-C3-C6-C7 70°; C3-C6-C7-C8 -63°; C6-C7-C8-C9 -174°,0.027
5,C1-O2-C3-F4 57°; O2-C3-C6-C7 169°; C3-C6-C7-C8 54°; C6-C7-C8-C9 166°,0.037

**COc1ccc(/C=C/[C@H](O)N(C)C)cc1**

conformer,shape,relative energy (eV)
1,C1-O2-C3-C4 179°; C5-C6-C7-C8 0°; C7-C8-C9-O10 -137°; C8-C9-O10-H24 -169°; C8-C9-N11-C12 50°,0.000
2,C1-O2-C3-C4 1°; C5-C6-C7-C8 -4°; C7-C8-C9-O10 -137°; C8-C9-O10-H24 -169°; C8-C9-N11-C12 50°,0.008
3,C1-O2-C3-C4 0°; C5-C6-C7-C8 174°; C7-C8-C9-O10 4°; C8-C9-O10-H24 -169°; C8-C9-N11-C12 51°,0.026
4,C1-O2-C3-C4 1°; C5-C6-C7-C8 -173°; C7-C8-C9-O10 3°; C8-C9-O10-H24 67°; C8-C9-N11-C12 -169°,0.034

**COc1ccc(/C=C\[C@H](O)N(C)C)cc1**

conformer,shape,relative energy (eV)
1,C1-O2-C3-C4 -180°; C5-C6-C7-C8 -33°; C7-C8-C9-O10 -142°; C8-C9-O10-H24 59°; C8-C9-N11-C12 -175°,0.000
2,C1-O2-C3-C4 -180°; C5-C6-C7-C8 -31°; C7-C8-C9-O10 -146°; C8-C9-O10-H24 163°; C8-C9-N11-C12 -176°,0.004
3,C1-O2-C3-C4 180°; C5-C6-C7-C8 -144°; C7-C8-C9-O10 -92°; C8-C9-O10-H24 -59°; C8-C9-N11-C12 -179°,0.008
4,C1-O2-C3-C4 179°; C5-C6-C7-C8 38°; C7-C8-C9-O10 -93°; C8-C9-O10-H24 -60°; C8-C9-N11-C12 -57°,0.015
5,C1-O2-C3-C4 -179°; C5-C6-C7-C8 -130°; C7-C8-C9-O10 -137°; C8-C9-O10-H24 -169°; C8-C9-N11-C12 -76°,0.024

**O=C(OCNO)n1cc(/C=N\c2nnon2)nc1C(F)(F)F**

conformer,shape,relative energy (eV)
1,O1-C2-O3-C4 3°; C2-O3-C4-N5 69°; O3-C4-N5-O6 56°; C4-N5-O6-H26 125°; O1-C2-N7-C8 -174°,0.000
2,O1-C2-O3-C4 1°; C2-O3-C4-N5 68°; O3-C4-N5-O6 56°; C4-N5-O6-H26 125°; O1-C2-N7-C8 1°,0.011
3,O1-C2-O3-C4 1°; C2-O3-C4-N5 -68°; O3-C4-N5-O6 -56°; C4-N5-O6-H26 -124°; O1-C2-N7-C8 4°,0.022
4,O1-C2-O3-C4 3°; C2-O3-C4-N5 69°; O3-C4-N5-O6 56°; C4-N5-O6-H26 127°; O1-C2-N7-C8 -176°,0.028
5,O1-C2-O3-C4 -1°; C2-O3-C4-N5 176°; O3-C4-N5-O6 -63°; C4-N5-O6-H26 -125°; O1-C2-N7-C8 1°,0.070

**O=[N+]([O-])[C@H](CF)c1ccccc1**

conformer,shape,relative energy (eV)
1,O1-N2-C4-C5 41°; N2-C4-C5-F6 62°; N2-C4-C7-C8 -120°,0.000
2,O1-N2-C4-C5 35°; N2-C4-C5-F6 169°; N2-C4-C7-C8 -120°,0.066
3,O1-N2-C4-C5 116°; N2-C4-C5-F6 -63°; N2-C4-C7-C8 67°,0.102